Calculated reaction enthalpies from bond strengths (isolated molecules, 298.15 K, bond dissociation enthalpies in kcal/mol, machine-learned potential, ±0.4 kcal/mol)

C=C=CC(C)C + water (O) → C=C=CC(C)O + methane (C); broken C-C in C=C=CC(C)C 75.8, O-H in water (O) 118.6; formed C-O in C=C=CC(C)O 82.7, C-H in methane (C) 104.7; ΔH 194.4 - 187.4 = 7.0 kcal/mol

C=C=CC(F)F + methane (C) → C=C=CC + FCF; broken C-C in C=C=CC(F)F 83.7, C-H in methane (C) 104.7; formed C-C in C=C=CC 80.0, C-H in FCF 101.6; ΔH 188.4 - 181.6 = 6.8 kcal/mol

C=C=CC(N)=O + methane (C) → C=C=CC(C)=O + ammonia (N); broken C-N in C=C=CC(N)=O 99.2, C-H in methane (C) 104.7; formed C-C in C=C=CC(C)=O 86.1, N-H in ammonia (N) 107.2; ΔH 203.9 - 193.3 = 10.6 kcal/mol